## Calculated bond lengths and angles (gas phase, atoms numbered as in the SMILES, hydrogens last)

### C[C@H](CC1(NO)CCCC1)[C@@H](C)c1ccc(C(=O)O)cc1Cl

bond	length (Å)
C1-C2	1.528
C2-C3	1.538
C3-C4	1.525
C4-N5	1.472
N5-O6	1.439
C4-C7	1.534
C7-C8	1.528
C8-C9	1.545
C9-C10	1.546
C2-C11	1.546
C11-C12	1.531
C11-C13	1.511
C13:C14	1.399
C14:C15	1.385
C15:C16	1.394
C16-C17	1.482
C17=O18	1.205
C17-O19	1.349
C16:C20	1.390
C20:C21	1.388
C21-Cl22	1.737
C10-C4	1.536
C21:C13	1.398
C1-H23	1.092
C1-H24	1.089
C1-H25	1.088
C2-H26	1.095
C3-H27	1.094
C3-H28	1.091
N5-H29	1.016
O6-H30	0.960
C7-H31	1.088
C7-H32	1.093
C8-H33	1.091
C8-H34	1.088
C9-H35	1.089
C9-H36	1.089
C10-H37	1.091
C10-H38	1.090
C11-H39	1.091
C12-H40	1.091
C12-H41	1.088
C12-H42	1.089
C14-H43	1.082
C15-H44	1.079
O19-H45	0.965
C20-H46	1.080

angle	value (degrees)
C1-C2-C3	110.5
C1-C2-C11	111.3
C3-C2-C11	110.5
C2-C3-C4	116.0
C3-C4-N5	110.0
C3-C4-C7	112.2
C3-C4-C10	114.1
N5-C4-C7	112.3
N5-C4-C10	105.6
C7-C4-C10	102.3
C4-N5-O6	108.9
C4-C7-C8	104.3
C7-C8-C9	104.8
C8-C9-C10	106.1

### C#CC[Si@@](C)(CN)c1nncc2c1[C@@](C)(C(=O)O)S2

bond	length (Å)
C1#C2	1.207
C2-C3	1.456
C3-Si4	1.888
Si4-C5	1.856
Si4-C6	1.871
C6-N7	1.473
Si4-C8	1.894
C8:N9	1.361
N9:N10	1.330
N10:C11	1.339
C11:C12	1.382
C12:C13	1.379
C13-C14	1.514
C14-C15	1.520
C14-C16	1.508
C16=O17	1.202
C16-O18	1.343
C14-S19	1.888
C13:C8	1.387
S19-C12	1.760
C1-H20	1.061
C3-H21	1.092
C3-H22	1.091
C5-H23	1.091
C5-H24	1.090
C5-H25	1.090
C6-H26	1.093
C6-H27	1.095
N7-H28	1.012
N7-H29	1.011
C11-H30	1.080
C15-H31	1.089
C15-H32	1.087
C15-H33	1.088
O18-H34	0.966

angle	value (degrees)
C1-C2-C3	176.8
C2-C3-Si4	109.6
C3-Si4-C5	110.5
C3-Si4-C6	107.9
C3-Si4-C8	110.1
C5-Si4-C6	113.1
C5-Si4-C8	108.6
C6-Si4-C8	106.5
Si4-C6-N7	108.6
Si4-C8-N9	110.9
Si4-C8-C13	131.4
N9-C8-C13	117.6
C8-N9-N10	122.5
N9-N10-C11	121.2

### COCCSSCC(F)F

bond	length (Å)
C1-O2	1.411
O2-C3	1.406
C3-C4	1.509
C4-S5	1.817
S5-S6	2.031
S6-C7	1.813
C7-C8	1.505
C8-F9	1.356
C8-F10	1.363
C1-H11	1.095
C1-H12	1.094
C1-H13	1.085
C3-H14	1.097
C3-H15	1.098
C4-H16	1.089
C4-H17	1.091
C7-H18	1.087
C7-H19	1.090
C8-H20	1.088

angle	value (degrees)
C1-O2-C3	111.5
O2-C3-C4	109.9
C3-C4-S5	115.5
C4-S5-S6	103.6
S5-S6-C7	102.2
S6-C7-C8	112.5
C7-C8-F9	110.6
C7-C8-F10	108.8
F9-C8-F10	106.9

### Cc1nc([C@@H](C)[C@@H]2CC[C@@H]3CCCO[C@@H]3CCN2)cnc1C(=O)O

bond	length (Å)
C1-C2	1.496
C2:N3	1.341
N3:C4	1.333
C4-C5	1.505
C5-C6	1.521
C5-C7	1.554
C7-C8	1.535
C8-C9	1.527
C9-C10	1.536
C10-C11	1.533
C11-C12	1.523
C12-C13	1.516
C13-O14	1.417
O14-C15	1.423
C15-C16	1.523
C16-C17	1.532
C17-N18	1.462
C4:C19	1.398
C19:N20	1.324
N20:C21	1.337
C21-C22	1.502
C22=O23	1.201
C22-O24	1.336
C21:C2	1.401
N18-C7	1.455
C15-C10	1.530
C1-H25	1.088
C1-H26	1.086
C1-H27	1.087
C5-H28	1.093
C6-H29	1.087
C6-H30	1.089
C6-H31	1.088
C7-H32	1.093
C8-H33	1.094
C8-H34	1.092
C9-H35	1.092
C9-H36	1.090
C10-H37	1.092
C11-H38	1.092
C11-H39	1.094
C12-H40	1.091
C12-H41	1.092
C13-H42	1.098
C13-H43	1.088
C15-H44	1.102
C16-H45	1.091
C16-H46	1.092
C17-H47	1.093
C17-H48	1.092
N18-H49	1.011
C19-H50	1.083
O24-H51	0.973

angle	value (degrees)
C1-C2-N3	116.5
C1-C2-C21	123.9
N3-C2-C21	119.5
C2-N3-C4	119.0
N3-C4-C5	119.5
N3-C4-C19	120.4
C5-C4-C19	120.1
C4-C5-C6	112.7
C4-C5-C7	110.0
C6-C5-C7	113.3
C5-C7-C8	111.8
C5-C7-N18	108.9
C8-C7-N18	115.5
C7-C8-C9	114.5